# Deprotonation enthalpies, computed (gas phase, 298.15 K, ±0.6 kcal/mol)

## COC(=O)CCC(C)OC(C)=O

ion formed,atom,deprotonation enthalpy (kcal/mol)
COC(=O)[CH-]CC(C)OC(C)=O,C,365.7
[CH2-]C(=O)OC(C)CCC(=O)OC,C,367.1

## COC(=O)CCC(C)c1ccccc1

ion formed,atom,deprotonation enthalpy (kcal/mol)
COC(=O)[CH-]CC(C)c1ccccc1,C,367.8